Electron affinities of radicals, computed (isolated molecules, 298.15 K, ±1.7 kJ/mol)

radical	anion	electron affinity (kJ/mol)
OC([S])CF	OC([S-])CF	270.0